**Bond lengths and angles (computed, isolated molecules, atoms numbered as in the SMILES, hydrogens last)**

CC(C)(C)[C@H]1CS[C@@H]2[C@H](Br)CCC[C@]21F

bond	length (Å)
C1-C2	1.529
C2-C3	1.535
C2-C4	1.533
C2-C5	1.555
C5-C6	1.543
C6-S7	1.826
S7-C8	1.808
C8-C9	1.523
C9-Br10	1.954
C9-C11	1.526
C11-C12	1.524
C12-C13	1.530
C13-C14	1.518
C14-F15	1.406
C14-C5	1.540
C14-C8	1.529
C1-H16	1.090
C1-H17	1.091
C1-H18	1.091
C3-H19	1.089
C3-H20	1.090
C3-H21	1.091
C4-H22	1.086
C4-H23	1.091
C4-H24	1.091
C5-H25	1.094
C6-H26	1.084
C6-H27	1.087
C8-H28	1.093
C9-H29	1.087
C11-H30	1.089
C11-H31	1.096
C12-H32	1.090
C12-H33	1.090
C13-H34	1.090
C13-H35	1.091

angle	value (degrees)
C1-C2-C3	107.8
C1-C2-C4	109.2
C1-C2-C5	114.9
C3-C2-C4	106.2
C3-C2-C5	108.6
C4-C2-C5	109.8
C2-C5-C6	115.7
C2-C5-C14	120.4
C6-C5-C14	102.4
C5-C6-S7	108.9
C6-S7-C8	93.0
S7-C8-C9	117.2
S7-C8-C14	106.8
C9-C8-C14	115.1

C[C@H]1CCC[C@H](NN)[C@H]1S[C@]1([C@H](O)c2nnno2)CNOC1

bond	length (Å)
C1-C2	1.524
C2-C3	1.535
C3-C4	1.525
C4-C5	1.526
C5-C6	1.532
C6-N7	1.470
N7-N8	1.424
C6-C9	1.535
C9-S10	1.828
S10-C11	1.824
C11-C12	1.544
C12-O13	1.394
C12-C14	1.498
C14:N15	1.297
N15:N16	1.378
N16:N17	1.246
N17:O18	1.426
C11-C19	1.558
C19-N20	1.462
N20-O21	1.431
O21-C22	1.421
C9-C2	1.538
C22-C11	1.539
O18:C14	1.319
C1-H23	1.090
C1-H24	1.085
C1-H25	1.089
C2-H26	1.092
C3-H27	1.094
C3-H28	1.091
C4-H29	1.092
C4-H30	1.090
C5-H31	1.092
C5-H32	1.095
C6-H33	1.093
N7-H34	1.013
N8-H35	1.012
N8-H36	1.015
C9-H37	1.098
C12-H38	1.094
O13-H39	0.985
C19-H40	1.087
C19-H41	1.089
N20-H42	1.020
C22-H43	1.094
C22-H44	1.088

angle	value (degrees)
C1-C2-C3	111.0
C1-C2-C9	114.8
C3-C2-C9	108.1
C2-C3-C4	112.2
C3-C4-C5	110.9
C4-C5-C6	111.8
C5-C6-N7	113.6
C5-C6-C9	108.7
N7-C6-C9	112.2
C6-N7-N8	116.6
C6-C9-S10	117.7
C6-C9-C2	111.7
S10-C9-C2	117.7
C9-S10-C11	115.6

C[C@H]1CCC[C@H](NN)[C@@H]1S[C@]1([C@H](O)c2nnno2)CNOC1

bond	length (Å)
C1-C2	1.523
C2-C3	1.531
C3-C4	1.520
C4-C5	1.520
C5-C6	1.525
C6-N7	1.463
N7-N8	1.433
C6-C9	1.535
C9-S10	1.838
S10-C11	1.817
C11-C12	1.536
C12-O13	1.406
C12-C14	1.495
C14:N15	1.296
N15:N16	1.379
N16:N17	1.243
N17:O18	1.437
C11-C19	1.553
C19-N20	1.456
N20-O21	1.428
O21-C22	1.425
C9-C2	1.538
C22-C11	1.543
O18:C14	1.318
C1-H23	1.093
C1-H24	1.088
C1-H25	1.090
C2-H26	1.094
C3-H27	1.097
C3-H28	1.092
C4-H29	1.091
C4-H30	1.091
C5-H31	1.094
C5-H32	1.089
C6-H33	1.095
N7-H34	1.015
N8-H35	1.016
N8-H36	1.010
C9-H37	1.093
C12-H38	1.097
O13-H39	0.963
C19-H40	1.088
C19-H41	1.089
N20-H42	1.021
C22-H43	1.087
C22-H44	1.092

angle	value (degrees)
C1-C2-C3	109.2
C1-C2-C9	112.7
C3-C2-C9	109.5
C2-C3-C4	113.1
C3-C4-C5	110.2
C4-C5-C6	111.5
C5-C6-N7	110.1
C5-C6-C9	110.5
N7-C6-C9	109.9
C6-N7-N8	109.0
C6-C9-S10	111.0
C6-C9-C2	112.9
S10-C9-C2	109.7
C9-S10-C11	106.6

CC(=O)OCNS(=O)(=O)C[N+](=O)[O-]

bond	length (Å)
C1-C2	1.495
C2=O3	1.207
C2-O4	1.348
O4-C5	1.431
C5-N6	1.434
N6-S7	1.611
S7=O8	1.423
S7=O9	1.422
S7-C10	1.795
C10-N11	1.488
N11=O12	1.223
N11-O13	1.216
C1-H14	1.087
C1-H15	1.084
C1-H16	1.089
C5-H17	1.086
C5-H18	1.082
N6-H19	1.009
C10-H20	1.084
C10-H21	1.085

angle	value (degrees)
C1-C2-O3	125.8
C1-C2-O4	111.5
O3-C2-O4	122.6
C2-O4-C5	114.1
O4-C5-N6	112.8
C5-N6-S7	123.1
N6-S7-O8	107.7
N6-S7-O9	109.1
N6-S7-C10	105.6
O8-S7-O9	123.6
O8-S7-C10	103.3
O9-S7-C10	106.1
S7-C10-N11	111.5
C10-N11-O12	116.7

C=C[C@H](C[C@@H](C=C)C1CC1)c1ccc(C#N)cc1

bond	length (Å)
C1=C2	1.332
C2-C3	1.509
C3-C4	1.528
C4-C5	1.533
C5-C6	1.501
C6=C7	1.332
C5-C8	1.515
C8-C9	1.499
C9-C10	1.503
C3-C11	1.517
C11:C12	1.393
C12:C13	1.389
C13:C14	1.394
C14-C15	1.434
C15#N16	1.158
C14:C17	1.397
C17:C18	1.385
C10-C8	1.505
C18:C11	1.397
C1-H19	1.081
C1-H20	1.080
C2-H21	1.085
C3-H22	1.094
C4-H23	1.092
C4-H24	1.094
C5-H25	1.096
C6-H26	1.086
C7-H27	1.080
C7-H28	1.083
C8-H29	1.084
C9-H30	1.081
C9-H31	1.079
C10-H32	1.080
C10-H33	1.080
C12-H34	1.082
C13-H35	1.080
C17-H36	1.080
C18-H37	1.082

angle	value (degrees)
C1-C2-C3	126.4
C2-C3-C4	113.1
C2-C3-C11	108.5
C4-C3-C11	112.1
C3-C4-C5	114.7
C4-C5-C6	109.5
C4-C5-C8	111.7
C6-C5-C8	110.3
C5-C6-C7	124.4
C5-C8-C9	119.2
C5-C8-C10	120.5
C9-C8-C10	60.1
C8-C9-C10	60.2
C9-C10-C8	59.8

C=C[C@@H](C[C@@H](C=C)C1CC1)c1ccc(C#N)cc1

bond	length (Å)
C1=C2	1.332
C2-C3	1.503
C3-C4	1.535
C4-C5	1.531
C5-C6	1.500
C6=C7	1.332
C5-C8	1.512
C8-C9	1.498
C9-C10	1.507
C3-C11	1.513
C11:C12	1.397
C12:C13	1.386
C13:C14	1.397
C14-C15	1.434
C15#N16	1.158
C14:C17	1.395
C17:C18	1.388
C10-C8	1.502
C18:C11	1.394
C1-H19	1.080
C1-H20	1.082
C2-H21	1.086
C3-H22	1.092
C4-H23	1.093
C4-H24	1.093
C5-H25	1.095
C6-H26	1.087
C7-H27	1.083
C7-H28	1.081
C8-H29	1.084
C9-H30	1.080
C9-H31	1.079
C10-H32	1.079
C10-H33	1.081
C12-H34	1.082
C13-H35	1.080
C17-H36	1.080
C18-H37	1.082

angle	value (degrees)
C1-C2-C3	124.1
C2-C3-C4	110.4
C2-C3-C11	110.6
C4-C3-C11	111.5
C3-C4-C5	114.0
C4-C5-C6	111.4
C4-C5-C8	110.0
C6-C5-C8	110.7
C5-C6-C7	124.7
C5-C8-C9	119.3
C5-C8-C10	118.8
C9-C8-C10	60.3
C8-C9-C10	60.0
C9-C10-C8	59.7